Electron affinities of radicals, computed (isolated molecules, 298.15 K, machine-learned potential, ±0.5 kcal/mol)

| radical | anion | electron affinity (kcal/mol) |
| --- | --- | --- |
| c1noc2c1[N]CC2 | c1noc2c1[N-]CC2 | 28.9 |
| [CH2]C(=O)NC | [CH2-]C(=O)NC | 33.8 |
| CC(=O)[CH]N=C=N | CC(=O)[CH-]N=C=N | 42.6 |
| CS(=O)[CH]CC(F)(F)F | CS(=O)[CH-]CC(F)(F)F | 45.9 |
| [CH2]C(=O)NC1OC1S | [CH2-]C(=O)NC1OC1S | 46.6 |
| [CH2]S(=O)CCC(F)(F)F | [CH2-]S(=O)CCC(F)(F)F | 48.3 |
| [CH2]C(=O)CN=C=N | [CH2-]C(=O)CN=C=N | 53.4 |
| C[N]C(C)=O | C[N-]C(C)=O | 58.6 |
| COC(=O)[CH]C(N)=S | COC(=O)[CH-]C(N)=S | 62.3 |
| COC(=O)CC([NH])=S | COC(=O)CC([NH-])=S | 69.5 |
| CC(=O)NC1OC1[S] | CC(=O)NC1OC1[S-] | 69.8 |
| CC(=O)[N]C1OC1S | CC(=O)[N-]C1OC1S | 73.9 |